Tautomers, calculated (isolated molecules, 298.15 K, machine-learned potential, ±1.7 kJ/mol):

| tautomer A | tautomer B | ΔH (A to B) (kJ/mol) | ΔG (A to B) (kJ/mol) |
| --- | --- | --- | --- |
| NC(=O)CC#CCS | NC(O)=CC#CCS | 67 | 68 |
| NC(=O)CC#CCS | N=C(O)CC#CCS | 51 | 52 |
| CC(C=O)C[N+](=O)[O-] | CC(=CO)C=[N+]([O-])O | 45 | 50 |
| CC(C=O)C[N+](=O)[O-] | CC(C=O)C=[N+]([O-])O | 50 | 50 |
| CC(C=O)C[N+](=O)[O-] | CC(=CO)C[N+](=O)[O-] | 22 | 26 |
| O=CC(O)C(O)C1CC1 | O=C(CO)C(O)C1CC1 | -11 | -12 |
| O=CC(O)C(O)C1CC1 | OCC(O)C(O)=C1CC1 | 76 | 76 |
| O=CC(O)C(O)C1CC1 | OC=C(O)C(O)C1CC1 | 26 | 25 |
| O=CC(O)C(O)C1CC1 | OCC(O)=C(O)C1CC1 | 31 | 30 |
| CN(C)COC(=O)C(N)C(F)(F)F | CN(C)COC(O)=C(N)C(F)(F)F | 104 | 103 |
| CN(C)COC(=O)C(N)C(F)(F)F | CN(C)COC(O)C(=N)C(F)(F)F | 99 | 102 |
| O=C1C(F)CCC1c1ccccc1 | OC1=C(F)CCC1c1ccccc1 | 35 | 34 |
| O=C1C(F)CCC1c1ccccc1 | OC1=C(c2ccccc2)CCC1F | 4 | 4 |
| O=[N+]([O-])C1CN(C2CC2)CCO1 | [O-][N+](O)=C1CN(C2CC2)CCO1 | 67 | 65 |
| COCCNC(=O)C(N)CC(C)=O | C=C(O)CC(N)C(=O)NCCOC | 51 | 51 |
| COCCNC(=O)C(N)CC(C)=O | C=C(O)CC(N)=C(O)NCCOC | 152 | 153 |
| COCCNC(=O)C(N)CC(C)=O | COCCNC(O)=C(N)C=C(C)O | 122 | 125 |
| COCCNC(=O)C(N)CC(C)=O | COCCN=C(O)C(N)C=C(C)O | 96 | 100 |
| O=C(CF)NCS | OC(CF)=NCS | 68 | 68 |
| O=C(CF)NCS | OC(=CF)NCS | 120 | 120 |